Bond lengths and angles of CSNC(=O)NCC(=O)O (computed, isolated molecules, atoms numbered as in the SMILES, hydrogens last)

bond,length (Å)
C1-S2,1.802
S2-N3,1.677
N3-C4,1.378
C4=O5,1.230
C4-N6,1.349
N6-C7,1.452
C7-C8,1.527
C8=O9,1.201
C8-O10,1.333

angle,value (degrees)
C1-S2-N3,102.0
S2-N3-C4,125.8
N3-C4-O5,120.3
N3-C4-N6,116.8
O5-C4-N6,122.8
C4-N6-C7,120.6
N6-C7-C8,113.4
C7-C8-O9,122.2
C7-C8-O10,115.4
O9-C8-O10,122.3